Effects of one substituent (computed, isolated molecules, 298.15 K, ±0.5 kcal/mol)

Bond dissociation enthalpy:

substituent: molecule, product, bond dissociation enthalpy (kcal/mol)
carboxy: COC(=O)CCCCCC(=O)O, [CH2]C(=O)OC + [CH2]CCCC(=O)O, 86.0
acetamido: COC(=O)CCCCCNC(C)=O, [CH2]C(=O)OC + [CH2]CCCNC(C)=O, 89.0
dimethylamino: COC(=O)CCCCCN(C)C, [CH2]C(=O)OC + [CH2]CCCN(C)C, 85.9
acetyl: COC(=O)CCCCCC(C)=O, [CH2]C(=O)OC + [CH2]CCCC(C)=O, 86.1
nitro: COC(=O)CCCCC[N+](=O)[O-], [CH2]C(=O)OC + [CH2]CCC[N+](=O)[O-], 86.5
vinyl: C=CCCCCCC(=O)OC, [CH2]CCCC=C + [CH2]C(=O)OC, 85.9
hydroxymethyl: COC(=O)CCCCCCO, [CH2]C(=O)OC + [CH2]CCCCO, 85.8
methyl: CCCCCCC(=O)OC, [CH2]CCCC + [CH2]C(=O)OC, 85.8
chloro: COC(=O)CCCCCCl, [CH2]C(=O)OC + [CH2]CCCCl, 86.2
methylthio: COC(=O)CCCCCSC, [CH2]C(=O)OC + [CH2]CCCSC, 86.2
acetoxy: COC(=O)CCCCCOC(C)=O, [CH2]C(=O)OC + [CH2]CCCOC(C)=O, 86.1
fluoro: COC(=O)CCCCCF, [CH2]C(=O)OC + [CH2]CCCF, 85.7
formyl: COC(=O)CCCCCC=O, [CH2]C(=O)OC + [CH2]CCCC=O, 86.2
methoxycarbonyl: COC(=O)CCCCCC(=O)OC, [CH2]C(=O)OC + [CH2]CCCC(=O)OC, 86.2
cyano: COC(=O)CCCCCC#N, [CH2]C(=O)OC + [CH2]CCCC#N, 85.8
phenyl: COC(=O)CCCCCc1ccccc1, [CH2]C(=O)OC + [CH2]CCCc1ccccc1, 86.5
isopropyl: COC(=O)CCCCCC(C)C, [CH2]C(=O)OC + [CH2]CCCC(C)C, 85.7
benzyl: COC(=O)CCCCCCc1ccccc1, [CH2]C(=O)OC + [CH2]CCCCc1ccccc1, 85.9
hydroxy: COC(=O)CCCCCO, [CH2]C(=O)OC + [CH2]CCCO, 88.2
tert-butyl: COC(=O)CCCCCC(C)(C)C, [CH2]C(=O)OC + [CH2]CCCC(C)(C)C, 86.1
ethyl: CCCCCCCC(=O)OC, [CH2]CCCCC + [CH2]C(=O)OC, 86.1
carbamoyl: COC(=O)CCCCCC(N)=O, [CH2]C(=O)OC + [CH2]CCCC(N)=O, 86.8
mercapto: COC(=O)CCCCCS, [CH2]C(=O)OC + [CH2]CCCS, 87.1
methoxy: COCCCCCC(=O)OC, [CH2]CCCOC + [CH2]C(=O)OC, 85.6
cyclopropyl: COC(=O)CCCCCC1CC1, [CH2]C(=O)OC + [CH2]CCCC1CC1, 86.1
aminomethyl: COC(=O)CCCCCCN, [CH2]C(=O)OC + [CH2]CCCCN, 85.6
H: CCCCCC(=O)OC, [CH2]CCC + [CH2]C(=O)OC, 85.8
bromo: COC(=O)CCCCCBr, [CH2]C(=O)OC + [CH2]CCCBr, 86.0
trifluoromethyl: COC(=O)CCCCCC(F)(F)F, [CH2]C(=O)OC + [CH2]CCCC(F)(F)F, 85.8
ethynyl: C#CCCCCCC(=O)OC, C#CCCC[CH2] + [CH2]C(=O)OC, 86.2
amino: COC(=O)CCCCCN, [CH2]C(=O)OC + [CH2]CCCN, 86.2
methylsulfonyl: COC(=O)CCCCCS(C)(=O)=O, [CH2]C(=O)OC + [CH2]CCCS(C)(=O)=O, 88.4

Deprotonation enthalpy:

substituent: molecule, product, deprotonation enthalpy (kcal/mol)
4-pyridyl: O=C(O)CSC(=O)Cc1ccncc1, O=C(O)[CH-]SC(=O)Cc1ccncc1, 344.8
acetoxy: CC(=O)OCC(=O)SCC(=O)O, CC(=O)OCC(=O)S[CH-]C(=O)O, 349.0
trifluoromethyl: O=C(O)CSC(=O)CC(F)(F)F, O=C(O)[CH-]SC(=O)CC(F)(F)F, 345.3
methoxy: COCC(=O)SCC(=O)O, COCC(=O)S[CH-]C(=O)O, 352.0
tert-butyl: CC(C)(C)CC(=O)SCC(=O)O, CC(C)(C)CC(=O)S[CH-]C(=O)O, 351.1
4-fluorophenyl: O=C(O)CSC(=O)Cc1ccc(F)cc1, O=C(O)[CH-]SC(=O)Cc1ccc(F)cc1, 348.2
cyanomethyl: N#CCCC(=O)SCC(=O)O, N#CCCC(=O)S[CH-]C(=O)O, 344.3
H: CC(=O)SCC(=O)O, CC(=O)S[CH-]C(=O)O, 352.1

carbamoyl: NC(=O)CCCCl, NC(=O)[CH-]CCCl, 366.4
methylsulfonyl: CS(=O)(=O)CCCCl, CS(=O)(=O)[CH-]CCCl, 359.7
formyl: O=CCCCCl, O=C[CH-]CCCl, 355.7
methoxycarbonyl: COC(=O)CCCCl, COC(=O)[CH-]CCCl, 363.2
acetyl: CC(=O)CCCCl, CC(=O)[CH-]CCCl, 358.4
carboxy: O=C(O)CCCCl, O=C(O)[CH-]CCCl, 360.4
cyano: N#CCCCCl, N#C[CH-]CCCl, 365.2
nitro: O=[N+]([O-])CCCCl, O=[N+]([O-])[CH-]CCCl, 348.0
azidocarbonyl: [N-]=[N+]=NC(=O)CCCCl, [N-]=[N+]=NC(=O)[CH-]CCCl, 348.5